Conformers of CS(=O)(=O)[C@@H]1CC[C@@H]2CCO[C@H]2C1 (computed, isolated molecules, atoms numbered as in the SMILES, hydrogens last, from a machine-learned potential, ±0.4 kJ/mol)

{"conformer": "1", "shape": "C1-S2-C5-C6 -172°; S2 on C5 axial; C9 on C8 equatorial; O11 on C12 equatorial", "energy_above_the_lowest_kj_per_mol": 0.0}
{"conformer": "2", "shape": "C1-S2-C5-C6 -70°; S2 on C5 axial; C9 on C8 equatorial; O11 on C12 equatorial", "energy_above_the_lowest_kj_per_mol": 0.8}
{"conformer": "3", "shape": "C1-S2-C5-C6 74°; S2 on C5 axial; C9 on C8 equatorial; O11 on C12 equatorial", "energy_above_the_lowest_kj_per_mol": 10.1}
{"conformer": "4", "shape": "C1-S2-C5-C6 -179°", "energy_above_the_lowest_kj_per_mol": 14.1}
{"conformer": "5", "shape": "C1-S2-C5-C6 -65°", "energy_above_the_lowest_kj_per_mol": 18.0}